# Geometry (computed, gas phase, Å, at the energy minimum)

53
C19H32OSi
H 1.1639 -3.5966 -0.7616
C -3.3877 -0.2951 3.1622
H 1.7943 5.1932 -1.7089
H -0.4028 3.3700 -0.6039
H 4.1405 -1.9973 0.7273
H -4.6196 0.3351 0.5803
H 0.9753 -4.3977 -2.9844
H 1.6600 -1.7178 0.7424
H -3.1230 -0.8616 4.0549
C -2.5669 -0.1654 0.9293
H -5.3922 -0.9350 2.5021
H 4.0504 -2.6528 -0.9094
C -0.5377 0.5466 4.0687
H -1.1677 1.2916 4.5564
H 0.2912 -2.1140 -1.1747
C 0.2576 0.4267 -2.7604
H -4.1117 -2.1254 2.2858
C 1.2887 -2.5718 -1.1364
C -0.9194 0.3752 2.6266
C 0.9415 4.9847 -1.0619
C 2.1992 -1.7893 -0.2077
O 1.8515 -2.6047 -2.4319
H -0.6573 -0.3870 4.6202
C 1.5476 2.5195 -0.9421
H 1.0079 0.8816 1.8684
C 0.4614 3.5516 -1.2484
C -0.3326 0.4381 0.2412
H 1.9294 2.6846 0.0720
H 0.1104 3.4192 -2.2747
C 2.4657 -0.3678 -0.7187
H 1.5420 -3.3318 -4.2909
H 1.0209 0.5884 -3.5234
C 3.5057 -2.5403 0.0273
H -1.9323 -0.0654 -1.1191
H -0.1034 -0.5952 -2.8736
H 1.2590 5.1527 -0.0324
H 0.0524 -2.9397 -3.4038
H 2.4023 2.6696 -1.6112
C -1.6408 0.0588 -0.0821
H 0.4989 0.8648 4.1623
C -2.2091 -0.0133 2.2660
H 0.1575 5.7051 -1.2944
C 1.0610 -3.3583 -3.3172
C -4.3456 -1.0615 2.2326
H 3.0612 -0.4239 -1.6354
C -4.0211 -0.5486 0.8190
H 3.3220 -3.5349 0.4365
H -3.8350 0.6453 3.4991
H -4.2118 -1.2894 0.0437
H 3.0933 0.1496 0.0153
Si 0.9802 0.7346 -1.0628
H -0.5720 1.1054 -2.9659
C -0.0032 0.5898 1.5977

Structure: CCC[Si@@](C)(C[C@H](C)COC)c1cc(C)c2c(c1)CCC2

40
C12H23NO3Si
H -1.3596 -4.0698 1.7392
C 1.1861 0.5094 1.9819
N -0.0933 3.2854 0.1355
H 1.8534 -0.8676 -3.1885
H 1.5551 0.8611 -3.0138
C 1.6315 -0.0793 -2.4674
C -0.5357 -3.7812 1.0877
O -3.3071 0.2754 -1.7128
H -0.8260 3.9527 0.3233
H -1.2573 0.5982 0.2357
C -0.5400 2.3007 -0.9040
H -1.3042 0.3861 -3.3543
H -1.7727 -2.6651 -0.2672
C -0.8566 -2.5127 0.3089
H 0.3525 0.0359 2.5009
H -1.1725 -1.3894 -3.4753
H 1.2074 -2.0085 -0.0420
H -1.0723 -1.7048 1.0120
O 1.2717 2.9151 2.1462
H -0.3322 -4.6113 0.4106
H 1.3125 2.3852 4.6037
C 0.2173 2.4933 1.2894
H 0.0781 2.4359 -1.7947
C 1.6567 1.7234 2.8299
C -2.6805 -0.6667 -2.1461
C 0.2824 -2.0961 -0.6244
H 1.9825 -0.2200 1.8527
H 2.7394 1.7803 2.9447
C 0.7479 1.2113 0.7114
H 2.4824 -0.0034 -1.7886
C -1.3482 -0.5523 -2.7972
H 0.3489 -3.6348 1.7080
H -3.0828 -1.6901 -2.0349
H 0.4711 -2.8905 -1.3548
H -0.6637 2.2969 1.9189
O 1.0369 1.6250 4.0855
C -0.3426 0.8770 -0.2991
Si 0.0667 -0.4707 -1.5286
H -1.5788 2.4567 -1.1904
H 1.6456 1.5091 0.1582

Structure: CCC[Si@@](C)(CC=O)[C@@H]1CN[C@@H]2O[C@@H](O)C[C@H]21

40
C12H23NO3Si
O -1.2585 3.7452 -0.5880
H 0.5768 4.2954 0.0547
H 1.1629 -0.7126 -1.6707
C 1.3158 -1.2943 -0.7549
C -1.6623 -1.2035 0.1048
C 0.5172 -1.5355 2.2057
C 0.3402 1.1186 0.8445
C -0.0771 3.4368 0.1900
H 2.3178 -1.0252 -0.4002
N -0.3190 3.2130 1.5833
H 1.4327 -3.3753 -0.1822
H -2.0580 3.0805 -2.3040
C -0.0314 -2.9106 2.3392
C 0.4688 2.0944 -0.3526
C -0.6699 1.8048 1.7681
C 2.3180 -3.1743 -2.1307
H -1.0978 -2.9687 2.6256
H -0.5370 1.5219 2.8119
H 0.2829 -3.0535 -1.4574
H -2.0119 -0.7334 -0.8127
C 1.2771 -2.7885 -1.0888
H 1.5153 2.1872 -0.6331
O -2.6022 1.8405 -0.7621
H 3.3224 -2.9402 -1.7767
C -0.3806 1.8446 -1.6070
H 0.0857 -0.9011 2.9845
H 2.1586 -2.6282 -3.0615
H -3.3649 2.3926 -0.5719
H -0.6157 0.7998 -1.7898
H -1.7322 -2.2866 -0.0140
H 1.3029 1.1695 1.3682
H -2.3525 -0.9074 0.8965
H 2.2809 -4.2399 -2.3541
H 0.1385 2.2328 -2.4825
H 1.6027 -1.5563 2.3132
H -1.6960 1.5783 1.4649
C -1.6383 2.6612 -1.3889
O 0.5898 -3.9287 2.1300
Si 0.0885 -0.7199 0.5369
H -0.9900 3.8665 1.9618

Structure: CCC[Si@@](C)(CC=O)[C@@H]1CN[C@@H]2O[C@H](O)C[C@@H]21

30
C11H17FSi
H 1.7491 -3.2191 -2.5244
H 1.1737 -1.0443 -1.4497
H 0.0926 4.2967 -1.1323
C -2.5135 -0.2054 -0.5860
H -0.2736 -1.8684 -1.9807
H 0.7368 -4.0723 -1.3581
C 1.3356 1.2599 0.8934
H 3.1306 2.3934 1.2082
C 1.3546 -3.1868 -1.5092
C 0.5475 -1.9198 -1.2612
C 2.1497 2.3779 0.7537
Si -1.0117 -0.3106 0.5120
H -3.1349 0.6529 -0.3272
H 0.8129 -1.9050 0.8815
H -1.3441 2.3204 -0.8835
H 2.3374 4.3423 -0.0932
C -0.0113 -1.8495 0.1620
F -2.3737 -1.4962 2.5327
H -0.7393 -0.4049 3.0127
H 1.7046 0.4118 1.4588
C -1.5791 -0.3563 2.3160
C 1.7035 3.4746 0.0230
C 0.4427 3.4479 -0.5617
H -2.2368 -0.1173 -1.6372
H -3.1231 -1.1022 -0.4698
H -2.1784 0.5169 2.5814
C 0.0605 1.2091 0.3119
H 2.1959 -3.2488 -0.8183
C -0.3673 2.3257 -0.4162
H -0.6408 -2.7225 0.3617

Structure: CCC[Si@@](C)(CF)c1ccccc1

40
C11H22N4O2Si
O -2.4456 -1.8120 1.7988
H -0.3025 3.2454 0.0081
C 2.1217 -1.1437 -4.2830
C -2.4689 -0.7579 1.1854
H -1.8104 2.5881 -0.6130
H -0.4042 1.5150 3.0819
H -3.6482 1.0174 0.8108
C 0.7022 0.6945 -1.4738
H 1.8785 1.3331 4.0900
C -1.6000 -0.5656 -0.0277
H -1.5324 2.6829 1.1321
H 2.7689 -2.6594 -3.0713
H 1.4280 -0.3430 1.4712
O -0.0651 -2.2931 0.4784
H -0.6083 -2.4539 1.2649
H 0.6780 0.5010 5.0806
C 1.7230 -0.1409 -3.2514
N -0.9973 -1.8146 -0.4958
H 1.4334 -1.0757 -5.1270
H -2.7769 0.9902 2.3428
N 2.0491 1.1377 -3.2542
H -1.7183 -2.5300 -0.5435
H -2.2313 -0.1883 -0.8423
C -1.0612 2.4772 0.1713
H 1.7584 -0.4225 4.0354
C 1.1789 0.4973 4.1130
C -3.3436 0.3801 1.6381
H -4.2108 -0.0203 2.1554
H 2.1219 -3.1791 -4.4681
C 1.4138 1.6603 -2.1578
C 0.8660 0.5847 1.5978
H -0.5246 -0.2330 3.0373
H 1.5064 2.7048 -1.9095
Si -0.2404 0.8001 0.1082
N 2.0216 -2.4940 -3.7329
C 0.1813 0.5982 2.9665
H 3.1117 -0.8670 -4.6526
H 1.5995 1.3985 1.5496
N 0.9292 -0.4554 -2.2069
H 0.5186 -1.3573 -2.0068

Structure: CCC[Si@@](C)(c1cnc(CN)[nH]1)[C@@H](NO)C(C)=O

40
C11H22N4O2Si
H 2.4124 0.0337 1.4586
H 1.5283 -1.4097 -2.4650
C 2.0667 -0.8533 -1.6986
N -1.1928 -1.1834 1.1292
C -1.8126 -2.3678 1.3232
H 0.5885 1.7720 -2.0763
N -1.2993 -3.3188 0.5688
H -4.2318 -1.1037 1.6205
C -1.2892 0.7697 -2.1015
C -0.2987 -2.6994 -0.1373
N -0.4583 2.3518 -0.3837
C -2.9270 -2.5233 2.3033
Si 0.9237 -0.0469 -0.4620
H -2.0812 1.4852 0.1349
H -2.5115 -2.7714 3.2811
H 3.6074 1.3932 -0.2765
H -0.1295 0.0669 -3.7831
N -3.6483 -1.2569 2.4327
C -1.0413 -0.1778 -3.2417
H 2.7287 -1.5522 -1.1847
H 4.1469 1.8233 2.1401
H 1.1687 1.2689 1.5719
C 1.8837 0.8048 0.8879
C -0.2034 -1.3590 0.1793
H -4.2611 -1.2825 3.2350
O -2.4241 1.0514 -1.7521
C -0.1042 1.3210 -1.3558
O -1.2923 1.7639 0.6273
H -3.5355 -3.3718 1.9841
H -1.0565 3.0394 -0.8353
H 0.3056 -3.2482 -0.8410
C 2.8756 1.8583 0.3894
H -0.9309 -1.1815 -2.8249
H 2.3392 2.6060 -0.1988
H -1.4514 -0.3136 1.5665
H 2.6914 -0.1099 -2.1957
C 3.6031 2.5491 1.5347
H 2.8918 3.0584 2.1848
H -1.8979 -0.1732 -3.9092
H 4.3171 3.2872 1.1701

Structure: CCC[Si@@](C)(c1cnc(CN)[nH]1)[C@H](NO)C(C)=O